Computed bond strengths (isolated molecules, 298.15 K, some bonds left out, machine-learned potential, ±0.6 kcal/mol)

CCC(=O)c1cccc(C(C)C)c1:

bond: radicals formed | bond dissociation enthalpy (kcal/mol)
- C-C: C[CH]c1cccc(C(=O)CC)c1 + methyl radical, [CH3] | 76.9
- C-C: ethyl radical, [CH2]C + CC(C)c1cccc([C]=O)c1 | 84.0
- C-C: methyl radical, [CH3] + [CH2]C(=O)c1cccc(C(C)C)c1 | 84.7
- C-H: CCC(=O)c1cccc([C](C)C)c1 + hydrogen atom, [H] | 87.1
- C-H: C[CH]C(=O)c1cccc(C(C)C)c1 + hydrogen atom, [H] | 91.5
- C-C: CC[C]=O + CC(C)c1c[c]ccc1 | 97.9
- C-C: CCC(=O)c1c[c]ccc1 + isopropyl radical, C[CH]C | 101.0
- C-H: [CH2]C(C)c1cccc(C(=O)CC)c1 + hydrogen atom, [H] | 101.6
- C-H: [CH2]CC(=O)c1cccc(C(C)C)c1 + hydrogen atom, [H] | 102.4
- C-H: CCC(=O)c1[c]c(C(C)C)ccc1 + hydrogen atom, [H] | 111.0
- C-H: CCC(=O)c1[c]ccc(C(C)C)c1 + hydrogen atom, [H] | 111.9
- C-H: CCC(=O)c1cc[c]c(C(C)C)c1 + hydrogen atom, [H] | 112.2
- C-H: CCC(=O)c1c[c]cc(C(C)C)c1 + hydrogen atom, [H] | 112.6

CC(C)(C)c1ccc(-c2ccccc2)s1:

- C-C: methyl radical, [CH3] + C[C](C)c1ccc(-c2ccccc2)s1 | 71.3
- C-H: [CH2]C(C)(C)c1ccc(-c2ccccc2)s1 + hydrogen atom, [H] | 102.5
- C-C: tert-butyl radical, C[C](C)C + [c]1ccc(-c2ccccc2)s1 | 105.1
- C-H: CC(C)(C)c1ccc(-c2c[c]ccc2)s1 + hydrogen atom, [H] | 112.5
- C-H: CC(C)(C)c1ccc(-c2[c]cccc2)s1 + hydrogen atom, [H] | 112.6
- C-H: CC(C)(C)c1ccc(-c2cc[c]cc2)s1 + hydrogen atom, [H] | 113.0
- C-H: CC(C)(C)c1[c]cc(-c2ccccc2)s1 + hydrogen atom, [H] | 114.6
- C-H: CC(C)(C)c1c[c]c(-c2ccccc2)s1 + hydrogen atom, [H] | 114.7
- C-C: CC(C)(C)c1cc[c]s1 + phenyl radical, [c]1ccccc1 | 123.2

CN(C)c1cccc(NCC(=O)O)c1:

- C-N: CN(C)c1cccc([NH])c1 + [CH2]C(=O)O | 68.8
- C-N: methyl radical, [CH3] + C[N]c1cccc(NCC(=O)O)c1 | 69.3
- C-H: CN(C)c1cccc(N[CH]C(=O)O)c1 + hydrogen atom, [H] | 77.6
- C-C: [CH2]Nc1cccc(N(C)C)c1 + O=[C]O | 83.3
- N-H: CN(C)c1cccc([N]CC(=O)O)c1 + hydrogen atom, [H] | 86.5
- C-H: [CH2]N(C)c1cccc(NCC(=O)O)c1 + hydrogen atom, [H] | 89.8
- C-N: C[N]C + O=C(O)CNc1c[c]ccc1 | 94.0
- C-N: CN(C)c1c[c]ccc1 + [NH]CC(=O)O | 100.3
- C-O: CN(C)c1cccc(NC[C]=O)c1 + hydroxyl radical, [OH] | 110.2
- C-H: CN(C)c1[c]c(NCC(=O)O)ccc1 + hydrogen atom, [H] | 111.5
- C-H: CN(C)c1c[c]cc(NCC(=O)O)c1 + hydrogen atom, [H] | 111.8
- C-H: CN(C)c1[c]ccc(NCC(=O)O)c1 + hydrogen atom, [H] | 111.9
- C-H: CN(C)c1cc[c]c(NCC(=O)O)c1 + hydrogen atom, [H] | 113.6